Computed conformers (isolated molecules, atoms numbered as in the SMILES, hydrogens last, ±0.004 eV):

C[P@](CNC(=O)[C@H]1CNCOC1)[C@H]1[C@@H](O)[C@H]1Br:

conformer,shape,energy above the lowest (eV)
1,C1-P2-C3-N4 -55°; P2-C3-N4-C5 96°; C3-N4-C5-O6 6°; N4-C5-C7-C8 -29°; C1-P2-C13-C14 179°; C5 on C7 axial; hydrogen bond N4-H···N9 2.04 Å,0.000
2,C1-P2-C3-N4 -168°; P2-C3-N4-C5 123°; C3-N4-C5-O6 5°; N4-C5-C7-C8 -19°; C1-P2-C13-C14 -149°; C5 on C7 axial; hydrogen bond N4-H···N9 2.03 Å,0.008
3,C1-P2-C3-N4 74°; P2-C3-N4-C5 -101°; C3-N4-C5-O6 -3°; N4-C5-C7-C8 124°; C1-P2-C13-C14 -172°; C5 on C7 equatorial,0.070
4,C1-P2-C3-N4 73°; P2-C3-N4-C5 -103°; C3-N4-C5-O6 2°; N4-C5-C7-C8 -33°; C1-P2-C13-C14 -162°; C5 on C7 axial; hydrogen bond N4-H···N9 2.04 Å,0.096
5,C1-P2-C3-N4 71°; P2-C3-N4-C5 111°; C3-N4-C5-O6 2°; N4-C5-C7-C8 130°; C1-P2-C13-C14 -153°; C5 on C7 equatorial,0.163

C[P@](CNC(=O)[C@H]1CNCOC1)[C@@H]1[C@H](O)[C@H]1Br:

conformer,shape,energy above the lowest (eV)
1,C1-P2-C3-N4 -61°; P2-C3-N4-C5 100°; C3-N4-C5-O6 1°; N4-C5-C7-C8 122°; C1-P2-C13-C14 -122°; C5 on C7 equatorial,0.000
2,C1-P2-C3-N4 -46°; P2-C3-N4-C5 -124°; C3-N4-C5-O6 5°; N4-C5-C7-C8 110°; C1-P2-C13-C14 -167°; C5 on C7 equatorial,0.104
3,C1-P2-C3-N4 -54°; P2-C3-N4-C5 -107°; C3-N4-C5-O6 -3°; N4-C5-C7-C8 129°; C1-P2-C13-C14 -100°; C5 on C7 equatorial,0.149
4,C1-P2-C3-N4 174°; P2-C3-N4-C5 -96°; C3-N4-C5-O6 -10°; N4-C5-C7-C8 -70°; C1-P2-C13-C14 150°; C5 on C7 equatorial; hydrogen bond N4-H···O15 2.02 Å,0.173
5,C1-P2-C3-N4 24°; P2-C3-N4-C5 -96°; C3-N4-C5-O6 -2°; N4-C5-C7-C8 127°; C1-P2-C13-C14 38°; C5 on C7 equatorial; hydrogen bond O15-H···O6 1.82 Å,0.195

C[P@](CNC(=O)[C@H]1CNCOC1)[C@@H]1[C@H](O)[C@@H]1Br:

conformer,shape,energy above the lowest (eV)
1,C1-P2-C3-N4 -53°; P2-C3-N4-C5 98°; C3-N4-C5-O6 1°; N4-C5-C7-C8 117°; C1-P2-C13-C14 -108°; C5 on C7 equatorial,0.000
2,C1-P2-C3-N4 -174°; P2-C3-N4-C5 -176°; C3-N4-C5-O6 1°; N4-C5-C7-C8 123°; C1-P2-C13-C14 -96°; C5 on C7 equatorial,0.035
3,C1-P2-C3-N4 -177°; P2-C3-N4-C5 -163°; C3-N4-C5-O6 -2°; N4-C5-C7-C8 126°; C1-P2-C13-C14 -96°; C5 on C7 equatorial,0.039
4,C1-P2-C3-N4 -48°; P2-C3-N4-C5 -95°; C3-N4-C5-O6 -2°; N4-C5-C7-C8 -75°; C1-P2-C13-C14 -104°; C5 on C7 equatorial,0.080
5,C1-P2-C3-N4 -58°; P2-C3-N4-C5 -148°; C3-N4-C5-O6 -8°; N4-C5-C7-C8 124°; C1-P2-C13-C14 31°; C5 on C7 equatorial; hydrogen bond N4-H···O15 2.11 Å,0.109

C[P@](CNC(=O)CCS[C@]12CCC[C@@H]1CCN2)c1nnno1:

conformer,shape,energy above the lowest (eV)
1,C1-P2-C3-N4 -170°; P2-C3-N4-C5 -97°; C3-N4-C5-O6 -6°; N4-C5-C7-C8 -138°; C5-C7-C8-S9 64°; hydrogen bond N17-H···O6 2.20 Å,0.000
2,C1-P2-C3-N4 -47°; P2-C3-N4-C5 99°; C3-N4-C5-O6 -2°; N4-C5-C7-C8 -64°; C5-C7-C8-S9 -52°; hydrogen bond N17-H···O6 2.10 Å,0.056
3,C1-P2-C3-N4 -35°; P2-C3-N4-C5 90°; C3-N4-C5-O6 -3°; N4-C5-C7-C8 -47°; C5-C7-C8-S9 71°,0.090
4,C1-P2-C3-N4 -48°; P2-C3-N4-C5 95°; C3-N4-C5-O6 1°; N4-C5-C7-C8 -137°; C5-C7-C8-S9 -172°,0.219

C[P@](CNC(=O)CCS[C@@]12CCC[C@H]1CCN2)c1nnno1:

conformer,shape,energy above the lowest (eV)
1,C1-P2-C3-N4 -42°; P2-C3-N4-C5 95°; C3-N4-C5-O6 0°; N4-C5-C7-C8 50°; C5-C7-C8-S9 -85°,0.000
2,C1-P2-C3-N4 -173°; P2-C3-N4-C5 -171°; C3-N4-C5-O6 14°; N4-C5-C7-C8 151°; C5-C7-C8-S9 -90°,0.175
3,C1-P2-C3-N4 -171°; P2-C3-N4-C5 -106°; C3-N4-C5-O6 0°; N4-C5-C7-C8 125°; C5-C7-C8-S9 -70°,0.187
4,C1-P2-C3-N4 -178°; P2-C3-N4-C5 -83°; C3-N4-C5-O6 -9°; N4-C5-C7-C8 164°; C5-C7-C8-S9 177°,0.202
5,C1-P2-C3-N4 81°; P2-C3-N4-C5 -92°; C3-N4-C5-O6 0°; N4-C5-C7-C8 138°; C5-C7-C8-S9 -65°,0.207

C[P@](CNC(=O)CCS[C@@]12CCC[C@@H]1CCN2)c1nnno1:

conformer,shape,energy above the lowest (eV)
1,C1-P2-C3-N4 77°; P2-C3-N4-C5 -97°; C3-N4-C5-O6 -5°; N4-C5-C7-C8 -129°; C5-C7-C8-S9 67°,0.000
2,C1-P2-C3-N4 -172°; P2-C3-N4-C5 -98°; C3-N4-C5-O6 -5°; N4-C5-C7-C8 109°; C5-C7-C8-S9 -178°,0.040
3,C1-P2-C3-N4 80°; P2-C3-N4-C5 -98°; C3-N4-C5-O6 4°; N4-C5-C7-C8 -141°; C5-C7-C8-S9 -174°,0.145
4,C1-P2-C3-N4 -178°; P2-C3-N4-C5 -88°; C3-N4-C5-O6 -5°; N4-C5-C7-C8 -126°; C5-C7-C8-S9 -179°,0.206
5,C1-P2-C3-N4 177°; P2-C3-N4-C5 170°; C3-N4-C5-O6 -180°; N4-C5-C7-C8 -135°; C5-C7-C8-S9 67°,0.210